Geometry, computed (isolated molecules, Å, at the energy minimum)

14
C4H7NOS
H 0.8230 0.9866 -1.0059
H 2.4153 -1.5263 1.4886
C -1.1948 0.6359 -0.2347
H -3.1252 1.6738 -1.0446
H -0.3028 0.1383 -2.2031
C 1.8574 -0.9467 0.7661
C 0.4282 -0.7482 0.9322
H -1.0163 1.3415 0.5663
C -0.0764 0.4118 -1.1839
N -0.4310 -0.5996 -0.1929
H -0.0840 -1.1712 1.7864
O 1.3390 0.3041 1.2596
S -2.9014 0.4002 -0.6996
H 2.2691 -0.9001 -0.2347
SMILES: S[C@@H]1C[N@@]1[C@H]1CO1